Geometry, calculated (gas phase, Å, at the energy minimum)

31
C9H17FN2O2
H 1.5305 -0.4274 -2.1373
C -0.2340 -1.7365 -0.5876
H 1.5980 -2.7725 -0.9799
O -2.0755 1.9634 0.5893
N -0.6597 -2.2953 -1.8707
H -0.2328 -3.2035 -1.9930
H 1.3907 2.0828 0.7515
C -0.1161 0.5450 0.5988
H -1.8601 -0.3758 -0.2535
H -0.6422 -2.3334 0.2447
N -2.0639 -2.5021 -1.9878
H -2.4682 -2.7298 -1.0817
C -0.7935 -0.3196 -0.4646
H -1.5205 3.9037 2.3000
H 3.0297 1.1227 -0.8253
H -1.1297 3.2220 3.9040
H -2.5639 2.6571 3.0007
H 2.7715 0.1181 0.5912
C 1.2893 -1.8334 -0.5165
C -1.5403 3.0131 2.9231
O -0.7013 1.9967 2.3625
C -1.0906 1.5581 1.1531
C 1.0788 1.3290 0.0278
F 3.2894 -1.2123 -1.5877
H 0.2254 -0.0627 1.4410
H 1.6139 -1.8806 0.5242
H 0.7273 1.8626 -0.8590
H -0.7058 0.1714 -1.4366
C 2.3002 0.4864 -0.3235
C 2.0369 -0.7114 -1.2131
H -2.4831 -1.6358 -2.2943

Structure: COC(=O)[C@@H]1CC[C@@H](F)C[C@H](NN)C1

31
C9H17FN2O2
H -1.6158 -2.9955 -3.4072
C -1.4273 -3.2481 -2.3702
H 0.6554 3.0774 0.7523
H 0.4754 -1.9693 1.8771
H 2.2273 -0.2338 2.6977
C -0.4610 -2.2281 -0.5036
H 0.7404 -0.5294 -0.7680
C 0.1273 -0.9436 0.0325
H 0.5359 0.1827 2.8426
H -2.3576 -3.4660 -1.8517
H 0.8091 3.4009 -1.5335
C 1.3306 -0.0124 2.1201
C 1.5922 1.2636 1.3413
H -1.5527 2.1081 0.1356
H -0.8163 3.5171 -1.4067
O -0.6481 -3.2404 0.1219
C 0.9880 -1.2316 1.2607
C 0.3445 2.0845 1.0805
H -1.4108 -0.0710 1.2959
O -0.7988 -2.0947 -1.8003
C -1.0221 0.0538 0.2835
H 2.1284 1.0585 0.4130
H -1.8449 -0.1694 -0.3993
N -0.0761 1.6397 -1.2950
H -0.6388 1.0946 -1.9357
H -0.1737 2.2158 2.0329
H 1.9107 -1.7045 0.9207
N -0.0604 2.9670 -1.8079
C -0.6284 1.5140 0.0547
F 2.4382 2.0712 2.1134
H -0.7707 -4.1107 -2.2971

Structure: COC(=O)[C@@H]1CC[C@H](F)C[C@@H](NN)C1

31
C9H17FN2O2
H -0.0619 -1.5882 -1.3956
H 1.3332 -0.8364 -3.2996
C 1.2996 -1.0448 1.5733
H 0.6647 1.1221 -0.2796
H 2.5241 -0.0684 -0.8276
H -0.7887 0.9807 -1.2377
C -2.4407 3.1210 1.5682
F 3.3648 -1.8430 0.7517
C -0.1070 0.4188 -0.6010
O -0.7600 1.3729 2.5424
H 1.6316 -2.7360 0.3125
H -1.1450 -0.9094 -3.2222
C 0.5636 -0.6781 -1.4258
C 1.9627 -1.0007 -0.9141
H 2.4846 -1.6263 -1.6423
H 1.6267 -1.5518 2.4808
H -2.8680 2.8747 2.5362
C -1.2363 1.1236 1.4639
C 2.0137 -1.7163 0.4186
H -0.6575 -1.1418 2.4489
H -1.5471 3.7214 1.7167
H -0.4621 -2.1396 1.0282
H -1.8571 -0.4752 0.2455
H -0.9460 0.7031 -3.4135
C -0.2196 -1.1624 1.4526
N 0.7075 -0.2153 -2.8053
O -2.1215 1.9252 0.8472
H -3.1604 3.6486 0.9534
N -0.5023 -0.1931 -3.5526
H 1.6109 -0.0032 1.6633
C -0.9067 -0.0821 0.6134

Structure: COC(=O)[C@@H]1CC[C@H](F)C[C@H](NN)C1